Bond lengths and angles, calculated (gas phase, atoms numbered as in the SMILES, hydrogens last):

O=C(O)Cc1ccc(-c2ccccc2)[nH]1:

bond	length (Å)
O1=C2	1.206
C2-O3	1.343
C2-C4	1.505
C4-C5	1.492
C5:C6	1.376
C6:C7	1.418
C7:C8	1.381
C8-C9	1.460
C9:C10	1.399
C10:C11	1.387
C11:C12	1.392
C12:C13	1.390
C13:C14	1.390
C8:N15	1.371
N15:C5	1.366
C14:C9	1.399
O3-H16	0.966
C4-H17	1.096
C4-H18	1.087
C6-H19	1.077
C7-H20	1.076
C10-H21	1.081
C11-H22	1.081
C12-H23	1.080
C13-H24	1.081
C14-H25	1.082
N15-H26	1.005

angle	value (degrees)
O1-C2-O3	122.4
O1-C2-C4	125.8
O3-C2-C4	111.8
C2-C4-C5	114.7
C4-C5-C6	129.4
C4-C5-N15	122.8
C6-C5-N15	107.7
C5-C6-C7	107.3
C6-C7-C8	107.7
C7-C8-C9	130.9
C7-C8-N15	107.1
C9-C8-N15	122.0
C8-C9-C10	120.1
C8-C9-C14	121.5

O=C(O)Cc1ccc(C(F)(F)F)[nH]1:

bond	length (Å)
O1=C2	1.206
C2-O3	1.341
C2-C4	1.506
C4-C5	1.492
C5:C6	1.377
C6:C7	1.418
C7:C8	1.372
C8-C9	1.479
C9-F10	1.344
C9-F11	1.343
C9-F12	1.332
C8:N13	1.367
N13:C5	1.365
O3-H14	0.966
C4-H15	1.087
C4-H16	1.095
C6-H17	1.076
C7-H18	1.075
N13-H19	1.007

angle	value (degrees)
O1-C2-O3	122.6
O1-C2-C4	125.5
O3-C2-C4	111.8
C2-C4-C5	114.4
C4-C5-C6	129.3
C4-C5-N13	122.6
C6-C5-N13	108.0
C5-C6-C7	107.5
C6-C7-C8	106.7
C7-C8-C9	130.3
C7-C8-N13	108.7
C9-C8-N13	121.0
C8-C9-F10	112.0
C8-C9-F11	112.4

O=C(O)Cc1ccc(CCO)[nH]1:

bond	length (Å)
O1=C2	1.205
C2-O3	1.345
C2-C4	1.509
C4-C5	1.487
C5:C6	1.373
C6:C7	1.424
C7:C8	1.375
C8-C9	1.489
C9-C10	1.527
C10-O11	1.421
C8:N12	1.372
N12:C5	1.370
O3-H13	0.966
C4-H14	1.088
C4-H15	1.095
C6-H16	1.077
C7-H17	1.077
C9-H18	1.092
C9-H19	1.091
C10-H20	1.089
C10-H21	1.092
O11-H22	0.960
N12-H23	1.005

angle	value (degrees)
O1-C2-O3	122.5
O1-C2-C4	126.0
O3-C2-C4	111.5
C2-C4-C5	113.6
C4-C5-C6	130.5
C4-C5-N12	122.0
C6-C5-N12	107.5
C5-C6-C7	107.4
C6-C7-C8	107.6
C7-C8-C9	131.9
C7-C8-N12	107.2
C9-C8-N12	120.7
C8-C9-C10	112.4
C9-C10-O11	112.3

O=C(O)Cc1ccc(CF)[nH]1:

bond	length (Å)
O1=C2	1.206
C2-O3	1.343
C2-C4	1.506
C4-C5	1.492
C5:C6	1.376
C6:C7	1.419
C7:C8	1.375
C8-C9	1.476
C9-F10	1.398
C8:N11	1.371
N11:C5	1.365
O3-H12	0.966
C4-H13	1.095
C4-H14	1.087
C6-H15	1.076
C7-H16	1.076
C9-H17	1.088
C9-H18	1.090
N11-H19	1.006

angle	value (degrees)
O1-C2-O3	122.5
O1-C2-C4	125.5
O3-C2-C4	112.0
C2-C4-C5	114.2
C4-C5-C6	129.4
C4-C5-N11	122.7
C6-C5-N11	107.9
C5-C6-C7	107.2
C6-C7-C8	107.5
C7-C8-C9	130.5
C7-C8-N11	107.6
C9-C8-N11	122.0
C8-C9-F10	111.3
C8-N11-C5	109.9

O=C(O)Cc1ccc([N+](=O)[O-])[nH]1:

bond	length (Å)
O1=C2	1.205
C2-O3	1.341
C2-C4	1.506
C4-C5	1.492
C5:C6	1.385
C6:C7	1.412
C7:C8	1.374
C8-N9	1.421
N9=O10	1.230
N9-O11	1.223
C8:N12	1.360
N12:C5	1.360
O3-H13	0.966
C4-H14	1.095
C4-H15	1.087
C6-H16	1.076
C7-H17	1.074
N12-H18	1.008

angle	value (degrees)
O1-C2-O3	122.8
O1-C2-C4	125.8
O3-C2-C4	111.3
C2-C4-C5	114.9
C4-C5-C6	128.8
C4-C5-N12	123.0
C6-C5-N12	108.1
C5-C6-C7	107.8
C6-C7-C8	105.6
C7-C8-N9	130.1
C7-C8-N12	110.0
N9-C8-N12	119.9
C8-N9-O10	117.0
C8-N9-O11	117.7